Calculated tautomers (isolated molecules, 298.15 K, machine-learned potential, ±0.02 eV)

tautomer A: tautomer B; ΔH (A to B) (eV); ΔG (A to B) (eV); B at equilibrium (%)
CCc1cccc(C=CCC(=N)O)c1: CCc1cccc(C=CCC(N)=O)c1; -0.490; -0.507; >99
CCc1cccc(C=CC=C(N)O)c1: CCc1cccc(C=CCC(N)=O)c1; -0.775; -0.782; >99
N=C(O)c1cccc2ccc(CN)cc12: NCc1ccc2cccc(C(N)=O)c2c1; -0.513; -0.529; >99
C#CC(=O)C(O)OCC1CC1: C#CC(O)C(=O)OCC1CC1; -0.623; -0.608; >99
C#CC(O)=C(O)OCC1CC1: C#CC(O)C(=O)OCC1CC1; -0.877; -0.880; >99
OC1=C(C(F)(F)F)CCC1[SiH3]: O=C1C([SiH3])CCC1C(F)(F)F; -0.385; -0.379; >99
OC1=C([SiH3])CCC1C(F)(F)F: O=C1C([SiH3])CCC1C(F)(F)F; -0.297; -0.296; >99
CS(=O)(=O)c1cc(=O)nn[nH]1: CS(=O)(=O)c1cc(O)nnn1; -0.214; -0.191; >99
CS(=O)(=O)c1cc(=O)[nH]nn1: CS(=O)(=O)c1cc(O)nnn1; 0.123; 0.127; <1
CS(=O)(=O)C1=NN=NC(=O)C1: CS(=O)(=O)c1cc(O)nnn1; -0.957; -0.922; >99
COCN=C(O)CCl: COCNC(=O)CCl; -0.593; -0.612; >99
COCNC(O)=CCl: COCNC(=O)CCl; -0.981; -0.979; >99
C=C(O)C(C)CCS: CC(=O)C(C)CCS; -0.483; -0.519; >99
CC(O)=C(C)CCS: CC(=O)C(C)CCS; -0.405; -0.429; >99
[O-][N+](O)=C1CCC(O)=C(CO)C1: O=C1CCC([N+](=O)[O-])CC1CO; -0.831; -0.819; >99
O=[N+]([O-])C1CC=C(O)C(CO)C1: O=C1CCC([N+](=O)[O-])CC1CO; -0.394; -0.397; >99
[O-][N+](O)=C1CC=C(O)C(CO)C1: O=C1CCC([N+](=O)[O-])CC1CO; -0.908; -0.904; >99
O=[N+]([O-])C1CCC(O)=C(CO)C1: O=C1CCC([N+](=O)[O-])CC1CO; -0.337; -0.332; >99